Conformers (calculated, isolated molecules, atoms numbered as in the SMILES, hydrogens last, machine-learned potential, ±0.4 kJ/mol)

CC(C)(COC(=O)n1ncnn1)COC(F)(F)F

{"conformer": "1", "shape": "C1-C2-C4-O5 -178°; C2-C4-O5-C6 178°; C4-O5-C6-O7 1°; O5-C6-N8-N9 179°; C1-C2-C13-O14 62°", "relative_energy_kj_per_mol": 0.00}
{"conformer": "2", "shape": "C1-C2-C4-O5 63°; C2-C4-O5-C6 170°; C4-O5-C6-O7 4°; O5-C6-N8-N9 -179°; C1-C2-C13-O14 -178°", "relative_energy_kj_per_mol": 0.14}
{"conformer": "3", "shape": "C1-C2-C4-O5 -179°; C2-C4-O5-C6 -180°; C4-O5-C6-O7 1°; O5-C6-N8-N9 1°; C1-C2-C13-O14 61°", "relative_energy_kj_per_mol": 1.38}
{"conformer": "4", "shape": "C1-C2-C4-O5 -177°; C2-C4-O5-C6 179°; C4-O5-C6-O7 3°; O5-C6-N8-N9 4°; C1-C2-C13-O14 61°", "relative_energy_kj_per_mol": 1.43}
{"conformer": "5", "shape": "C1-C2-C4-O5 61°; C2-C4-O5-C6 -177°; C4-O5-C6-O7 1°; O5-C6-N8-N9 -179°; C1-C2-C13-O14 179°", "relative_energy_kj_per_mol": 4.38}

CC(=O)[C@H]1[C@H](C(C)(C)CN)[C@H](S)[C@H]1S(N)(=O)=O

{"conformer": "1", "shape": "C1-C2-C4-C5 -2°; C4-C5-C6-C7 -54°; C5-C6-C9-N10 56°; C6-C9-N10-H31 73°; C5-C11-S12-H34 -177°; hydrogen bond N15-H···O3 2.07 Å", "relative_energy_kj_per_mol": 0.00}
{"conformer": "2", "shape": "C1-C2-C4-C5 -2°; C4-C5-C6-C7 -54°; C5-C6-C9-N10 55°; C6-C9-N10-H31 -171°; C5-C11-S12-H34 -177°; hydrogen bond N15-H···O3 2.16 Å", "relative_energy_kj_per_mol": 2.45}
{"conformer": "3", "shape": "C1-C2-C4-C5 130°; C4-C5-C6-C7 -55°; C5-C6-C9-N10 -58°; C6-C9-N10-H31 -84°; C5-C11-S12-H34 177°; hydrogen bond N15-H···O3 2.16 Å", "relative_energy_kj_per_mol": 7.39}
{"conformer": "4", "shape": "C1-C2-C4-C5 135°; C4-C5-C6-C7 63°; C5-C6-C9-N10 65°; C6-C9-N10-H31 -170°; C5-C11-S12-H34 92°; hydrogen bond N15-H···O3 2.29 Å", "relative_energy_kj_per_mol": 11.06}
{"conformer": "5", "shape": "C1-C2-C4-C5 176°; C4-C5-C6-C7 -54°; C5-C6-C9-N10 57°; C6-C9-N10-H31 59°; C5-C11-S12-H34 -178°", "relative_energy_kj_per_mol": 12.84}

CC(=O)[C@H]1[C@H](C(C)(C)CN)[C@H](S)[C@@H]1S(N)(=O)=O

{"conformer": "1", "shape": "C1-C2-C4-C5 158°; C4-C5-C6-C7 -177°; C5-C6-C9-N10 -70°; C6-C9-N10-H31 -79°; C5-C11-S12-H34 -60°", "relative_energy_kj_per_mol": 0.00}
{"conformer": "2", "shape": "C1-C2-C4-C5 164°; C4-C5-C6-C7 -173°; C5-C6-C9-N10 59°; C6-C9-N10-H31 55°; C5-C11-S12-H34 -61°; hydrogen bond N10-H···O3 2.24 Å", "relative_energy_kj_per_mol": 4.17}
{"conformer": "3", "shape": "C1-C2-C4-C5 154°; C4-C5-C6-C7 -177°; C5-C6-C9-N10 -70°; C6-C9-N10-H31 -82°; C5-C11-S12-H34 -47°", "relative_energy_kj_per_mol": 9.90}
{"conformer": "4", "shape": "C1-C2-C4-C5 156°; C4-C5-C6-C7 -49°; C5-C6-C9-N10 58°; C6-C9-N10-H31 154°; C5-C11-S12-H34 -46°; hydrogen bond N10-H···O3 2.18 Å", "relative_energy_kj_per_mol": 11.06}
{"conformer": "5", "shape": "C1-C2-C4-C5 -87°; C4-C5-C6-C7 78°; C5-C6-C9-N10 -53°; C6-C9-N10-H31 168°; C5-C11-S12-H34 -63°", "relative_energy_kj_per_mol": 12.78}

CC(=O)[C@H]1[C@H](C(C)(C)CN)[C@@H](S)[C@H]1S(N)(=O)=O

{"conformer": "1", "shape": "C1-C2-C4-C5 163°; C4-C5-C6-C7 -52°; C5-C6-C9-N10 59°; C6-C9-N10-H31 -86°; C5-C11-S12-H34 156°; hydrogen bond N10-H···O3 2.22 Å; hydrogen bond N15-H···O3 2.16 Å", "relative_energy_kj_per_mol": 0.00}
{"conformer": "2", "shape": "C1-C2-C4-C5 159°; C4-C5-C6-C7 -45°; C5-C6-C9-N10 76°; C6-C9-N10-H31 96°; C5-C11-S12-H34 159°; hydrogen bond N15-H···O3 2.09 Å", "relative_energy_kj_per_mol": 10.96}
{"conformer": "3", "shape": "C1-C2-C4-C5 171°; C4-C5-C6-C7 68°; C5-C6-C9-N10 -176°; C6-C9-N10-H31 -164°; C5-C11-S12-H34 48°", "relative_energy_kj_per_mol": 20.99}
{"conformer": "4", "shape": "C1-C2-C4-C5 157°; C4-C5-C6-C7 180°; C5-C6-C9-N10 179°; C6-C9-N10-H31 81°; C5-C11-S12-H34 54°; hydrogen bond N15-H···O3 2.09 Å", "relative_energy_kj_per_mol": 21.25}
{"conformer": "5", "shape": "C1-C2-C4-C5 3°; C4-C5-C6-C7 -170°; C5-C6-C9-N10 -65°; C6-C9-N10-H31 170°; C5-C11-S12-H34 60°; hydrogen bond N15-H···O3 2.04 Å", "relative_energy_kj_per_mol": 22.80}

O=C(O)c1cccc(C2CC2)n1

{"conformer": "1", "shape": "O1-C2-O3-H13 180°; O1-C2-C4-C5 0°; C7-C8-C9-C10 -145°; hydrogen bond O3-H···N12 1.97 Å", "relative_energy_kj_per_mol": 0.00}
{"conformer": "2", "shape": "O1-C2-O3-H13 0°; O1-C2-C4-C5 0°; C7-C8-C9-C10 -145°", "relative_energy_kj_per_mol": 13.96}
{"conformer": "3", "shape": "O1-C2-O3-H13 0°; O1-C2-C4-C5 0°; C7-C8-C9-C10 -35°", "relative_energy_kj_per_mol": 22.21}

C=C(CO/C=C/Br)c1ccccc1

{"conformer": "1", "shape": "C1-C2-C3-O4 142°; C2-C3-O4-C5 -69°; C3-O4-C5-C6 0°; C1-C2-C8-C9 144°", "relative_energy_kj_per_mol": 0.00}
{"conformer": "2", "shape": "C1-C2-C3-O4 125°; C2-C3-O4-C5 178°; C3-O4-C5-C6 1°; C1-C2-C8-C9 151°", "relative_energy_kj_per_mol": 0.04}
{"conformer": "3", "shape": "C1-C2-C3-O4 -101°; C2-C3-O4-C5 -179°; C3-O4-C5-C6 0°; C1-C2-C8-C9 153°", "relative_energy_kj_per_mol": 0.39}
{"conformer": "4", "shape": "C1-C2-C3-O4 -3°; C2-C3-O4-C5 180°; C3-O4-C5-C6 -1°; C1-C2-C8-C9 -42°", "relative_energy_kj_per_mol": 0.75}
{"conformer": "5", "shape": "C1-C2-C3-O4 -12°; C2-C3-O4-C5 -79°; C3-O4-C5-C6 7°; C1-C2-C8-C9 -147°", "relative_energy_kj_per_mol": 1.49}